# Bond strengths (computed, gas phase, 298.15 K, ±3 kJ/mol)

## O=C1CCC(Cc2ccccc2)CC1F

| bond | radicals formed | bond dissociation enthalpy (kJ/mol) |
| --- | --- | --- |
| C-H | O=C1CCC(Cc2cc[c]cc2)CC1F + hydrogen atom, [H] | 472.8 |
| C-H | O=C1CCC(Cc2c[c]ccc2)CC1F + hydrogen atom, [H] | 471.2 |
| C-H | O=C1CCC(Cc2[c]cccc2)CC1F + hydrogen atom, [H] | 471.1 |
| C-C | [CH2]C1CCC(=O)C(F)C1 + phenyl radical, [c]1ccccc1 | 433.7 |
| C-F | O=C1[CH]CC(Cc2ccccc2)CC1 + fluorine atom, [F] | 431.0 |
| C-H | O=C1CCC(Cc2ccccc2)[CH]C1F + hydrogen atom, [H] | 417.4 |
| C-H | O=C1C[CH]C(Cc2ccccc2)CC1F + hydrogen atom, [H] | 415.5 |
| C-H | O=C1CC[C](Cc2ccccc2)CC1F + hydrogen atom, [H] | 409.5 |
| C-H | O=C1[CH]CC(Cc2ccccc2)CC1F + hydrogen atom, [H] | 387.6 |
| C-H | O=C1CCC([CH]c2ccccc2)CC1F + hydrogen atom, [H] | 371.4 |
| C-H | O=C1CCC(Cc2ccccc2)C[C]1F + hydrogen atom, [H] | 369.5 |
| C-C | O=C1CC[CH]CC1F + benzyl radical, [CH2]c1ccccc1 | 325.9 |

## O=C1CCC(Cc2ccccc2)CC1O

| bond | radicals formed | bond dissociation enthalpy (kJ/mol) |
| --- | --- | --- |
| C-H | O=C1CCC(Cc2cc[c]cc2)CC1O + hydrogen atom, [H] | 472.8 |
| C-H | O=C1CCC(Cc2c[c]ccc2)CC1O + hydrogen atom, [H] | 471.0 |
| C-H | O=C1CCC(Cc2[c]cccc2)CC1O + hydrogen atom, [H] | 470.2 |
| O-H | [O]C1CC(Cc2ccccc2)CCC1=O + hydrogen atom, [H] | 450.8 |
| C-C | [CH2]C1CCC(=O)C(O)C1 + phenyl radical, [c]1ccccc1 | 434.8 |
| C-H | O=C1CCC(Cc2ccccc2)[CH]C1O + hydrogen atom, [H] | 418.6 |
| C-H | O=C1C[CH]C(Cc2ccccc2)CC1O + hydrogen atom, [H] | 415.6 |
| C-H | O=C1CC[C](Cc2ccccc2)CC1O + hydrogen atom, [H] | 409.4 |
| C-H | O=C1[CH]CC(Cc2ccccc2)CC1O + hydrogen atom, [H] | 386.4 |
| C-O | O=C1[CH]CC(Cc2ccccc2)CC1 + hydroxyl radical, [OH] | 375.8 |
| C-H | O=C1CCC([CH]c2ccccc2)CC1O + hydrogen atom, [H] | 371.7 |
| C-H | O=C1CCC(Cc2ccccc2)C[C]1O + hydrogen atom, [H] | 327.7 |
| C-C | O=C1CC[CH]CC1O + benzyl radical, [CH2]c1ccccc1 | 324.4 |

## O=C1CCC(Cc2ccccc2)CC1S

| bond | radicals formed | bond dissociation enthalpy (kJ/mol) |
| --- | --- | --- |
| C-H | O=C1CCC(Cc2cc[c]cc2)CC1S + hydrogen atom, [H] | 473.4 |
| C-H | O=C1CCC(Cc2c[c]ccc2)CC1S + hydrogen atom, [H] | 471.7 |
| C-H | O=C1CCC(Cc2[c]cccc2)CC1S + hydrogen atom, [H] | 471.6 |
| C-C | [CH2]C1CCC(=O)C(S)C1 + phenyl radical, [c]1ccccc1 | 434.4 |
| C-H | O=C1C[CH]C(Cc2ccccc2)CC1S + hydrogen atom, [H] | 414.6 |
| C-H | O=C1CCC(Cc2ccccc2)[CH]C1S + hydrogen atom, [H] | 410.3 |
| C-H | O=C1CC[C](Cc2ccccc2)CC1S + hydrogen atom, [H] | 408.6 |
| C-H | O=C1[CH]CC(Cc2ccccc2)CC1S + hydrogen atom, [H] | 382.5 |
| C-H | O=C1CCC([CH]c2ccccc2)CC1S + hydrogen atom, [H] | 370.8 |
| S-H | O=C1CCC(Cc2ccccc2)CC1[S] + hydrogen atom, [H] | 366.4 |
| C-H | O=C1CCC(Cc2ccccc2)C[C]1S + hydrogen atom, [H] | 332.6 |
| C-C | O=C1CC[CH]CC1S + benzyl radical, [CH2]c1ccccc1 | 325.1 |
| C-S | O=C1[CH]CC(Cc2ccccc2)CC1 + sulfanyl radical, [SH] | 275.9 |

## O=C1CCC(Cc2ccccc2)CC1[N+](=O)[O-]

| bond | radicals formed | bond dissociation enthalpy (kJ/mol) |
| --- | --- | --- |
| C-H | O=C1CCC(Cc2cc[c]cc2)CC1[N+](=O)[O-] + hydrogen atom, [H] | 473.1 |
| C-H | O=C1CCC(Cc2c[c]ccc2)CC1[N+](=O)[O-] + hydrogen atom, [H] | 471.4 |
| C-H | O=C1CCC(Cc2[c]cccc2)CC1[N+](=O)[O-] + hydrogen atom, [H] | 471.1 |
| C-C | [CH2]C1CCC(=O)C([N+](=O)[O-])C1 + phenyl radical, [c]1ccccc1 | 435.4 |
| C-H | O=C1CCC(Cc2ccccc2)[CH]C1[N+](=O)[O-] + hydrogen atom, [H] | 416.7 |
| C-H | O=C1C[CH]C(Cc2ccccc2)CC1[N+](=O)[O-] + hydrogen atom, [H] | 416.3 |
| C-H | O=C1CC[C](Cc2ccccc2)CC1[N+](=O)[O-] + hydrogen atom, [H] | 410.3 |
| C-H | O=C1CCC(Cc2ccccc2)C[C]1[N+](=O)[O-] + hydrogen atom, [H] | 392.6 |
| C-H | O=C1[CH]CC(Cc2ccccc2)CC1[N+](=O)[O-] + hydrogen atom, [H] | 382.1 |
| C-H | O=C1CCC([CH]c2ccccc2)CC1[N+](=O)[O-] + hydrogen atom, [H] | 372.7 |
| C-C | O=C1CC[CH]CC1[N+](=O)[O-] + benzyl radical, [CH2]c1ccccc1 | 326.4 |
| C-N | O=C1[CH]CC(Cc2ccccc2)CC1 + O=[N+][O-] | 210.6 |

## O=C1CCC(Cl)CC1

| bond | radicals formed | bond dissociation enthalpy (kJ/mol) |
| --- | --- | --- |
| C-H | O=C1C[CH]C(Cl)CC1 + hydrogen atom, [H] | 409.3 |
| C-H | O=C1CC[C](Cl)CC1 + hydrogen atom, [H] | 407.7 |
| C-H | O=C1[CH]CC(Cl)CC1 + hydrogen atom, [H] | 386.3 |
| C-Cl | O=C1CC[CH]CC1 + chlorine atom, [Cl] | 359.4 |

## O=C1CCC(Cl)CC1Cc1ccccc1

| bond | radicals formed | bond dissociation enthalpy (kJ/mol) |
| --- | --- | --- |
| C-H | O=C1CCC(Cl)CC1Cc1cc[c]cc1 + hydrogen atom, [H] | 472.6 |
| C-H | O=C1CCC(Cl)CC1Cc1c[c]ccc1 + hydrogen atom, [H] | 470.9 |
| C-H | O=C1CCC(Cl)CC1Cc1[c]cccc1 + hydrogen atom, [H] | 470.2 |
| C-C | [CH2]C1CC(Cl)CCC1=O + phenyl radical, [c]1ccccc1 | 433.5 |
| C-H | O=C1CCC(Cl)[CH]C1Cc1ccccc1 + hydrogen atom, [H] | 411.0 |
| C-H | O=C1C[CH]C(Cl)CC1Cc1ccccc1 + hydrogen atom, [H] | 409.6 |
| C-H | O=C1CC[C](Cl)CC1Cc1ccccc1 + hydrogen atom, [H] | 407.8 |
| C-H | O=C1[CH]CC(Cl)CC1Cc1ccccc1 + hydrogen atom, [H] | 386.1 |
| C-H | O=C1CCC(Cl)CC1[CH]c1ccccc1 + hydrogen atom, [H] | 370.1 |
| C-H | O=C1CCC(Cl)C[C]1Cc1ccccc1 + hydrogen atom, [H] | 369.3 |
| C-Cl | O=C1CC[CH]CC1Cc1ccccc1 + chlorine atom, [Cl] | 358.7 |
| C-C | O=C1[CH]CC(Cl)CC1 + benzyl radical, [CH2]c1ccccc1 | 295.1 |

## O=C1CCC(Cl)CC1F

| bond | radicals formed | bond dissociation enthalpy (kJ/mol) |
| --- | --- | --- |
| C-F | O=C1[CH]CC(Cl)CC1 + fluorine atom, [F] | 429.6 |
| C-H | O=C1CCC(Cl)[CH]C1F + hydrogen atom, [H] | 415.4 |
| C-H | O=C1C[CH]C(Cl)CC1F + hydrogen atom, [H] | 410.8 |
| C-H | O=C1CC[C](Cl)CC1F + hydrogen atom, [H] | 405.8 |
| C-H | O=C1[CH]CC(Cl)CC1F + hydrogen atom, [H] | 387.1 |
| C-H | O=C1CCC(Cl)C[C]1F + hydrogen atom, [H] | 371.6 |
| C-Cl | O=C1CC[CH]CC1F + chlorine atom, [Cl] | 354.8 |

## O=C1CCC(Cl)CC1S

| bond | radicals formed | bond dissociation enthalpy (kJ/mol) |
| --- | --- | --- |
| C-H | O=C1C[CH]C(Cl)CC1S + hydrogen atom, [H] | 410.8 |
| C-H | O=C1CCC(Cl)[CH]C1S + hydrogen atom, [H] | 408.3 |
| C-H | O=C1CC[C](Cl)CC1S + hydrogen atom, [H] | 407.8 |
| C-H | O=C1[CH]CC(Cl)CC1S + hydrogen atom, [H] | 388.5 |
| S-H | O=C1CCC(Cl)CC1[S] + hydrogen atom, [H] | 370.5 |
| C-Cl | O=C1CC[CH]CC1S + chlorine atom, [Cl] | 357.3 |
| C-H | O=C1CCC(Cl)C[C]1S + hydrogen atom, [H] | 335.4 |
| C-S | O=C1[CH]CC(Cl)CC1 + sulfanyl radical, [SH] | 277.8 |